# Calculated conformers (isolated molecules, atoms numbered as in the SMILES, hydrogens last, machine-learned potential, ±0.1 kcal/mol)

## CC(C)[C@H]1CC[C@@H](NN)N1

| conformer | shape | relative energy (kcal/mol) |
| --- | --- | --- |
| 1 | C1-C2-C4-C5 -177°; C6-C7-N8-N9 177°; C7-N8-N9-H25 -156° | 0.00 |
| 2 | C1-C2-C4-C5 59°; C6-C7-N8-N9 175°; C7-N8-N9-H25 91° | 0.02 |
| 3 | C1-C2-C4-C5 -60°; C6-C7-N8-N9 176°; C7-N8-N9-H25 -160° | 0.76 |
| 4 | C1-C2-C4-C5 166°; C6-C7-N8-N9 175°; C7-N8-N9-H25 91° | 0.98 |
| 5 | C1-C2-C4-C5 -178°; C6-C7-N8-N9 -69°; C7-N8-N9-H25 -32° | 1.33 |

## CC(C)[C@H]1CC[C@H](OC(=O)c2nccnn2)C[C@]1(Cl)OC(F)(F)F

| conformer | shape | relative energy (kcal/mol) |
| --- | --- | --- |
| 1 | C1-C2-C4-C5 -34°; C6-C7-O8-C9 159°; C7-O8-C9-O10 -1°; O8-C9-C11-N12 -3°; C17-C18-O20-C21 40°; C2 on C4 equatorial; O8 on C7 equatorial; Cl19 on C18 axial; O20 on C18 equatorial | 0.00 |
| 2 | C1-C2-C4-C5 -31°; C6-C7-O8-C9 81°; C7-O8-C9-O10 1°; O8-C9-C11-N12 35°; C17-C18-O20-C21 78°; C2 on C4 equatorial; O8 on C7 equatorial; Cl19 on C18 axial; O20 on C18 equatorial | 0.07 |
| 3 | C1-C2-C4-C5 72°; C6-C7-O8-C9 160°; C7-O8-C9-O10 1°; O8-C9-C11-N12 -15°; C17-C18-O20-C21 42°; C2 on C4 equatorial; O8 on C7 equatorial; Cl19 on C18 axial; O20 on C18 equatorial | 0.97 |
| 4 | C1-C2-C4-C5 90°; C6-C7-O8-C9 157°; C7-O8-C9-O10 2°; O8-C9-C11-N12 -148°; C17-C18-O20-C21 -37°; C2 on C4 equatorial; O8 on C7 equatorial; Cl19 on C18 axial; O20 on C18 equatorial | 1.16 |
| 5 | C1-C2-C4-C5 -33°; C6-C7-O8-C9 -63°; C7-O8-C9-O10 1°; O8-C9-C11-N12 43°; C17-C18-O20-C21 40°; C2 on C4 equatorial; O8 on C7 equatorial; Cl19 on C18 axial; O20 on C18 equatorial | 1.57 |

## CC(C)[C@H]1CC[C@H](OC(=O)c2nccnn2)C[C@@]1(Cl)OC(F)(F)F

| conformer | shape | relative energy (kcal/mol) |
| --- | --- | --- |
| 1 | C1-C2-C4-C5 -39°; C6-C7-O8-C9 82°; C7-O8-C9-O10 -2°; O8-C9-C11-N12 146°; C17-C18-O20-C21 -44°; C2 on C4 equatorial; O8 on C7 equatorial; Cl19 on C18 equatorial; O20 on C18 axial | 0.00 |
| 2 | C1-C2-C4-C5 -39°; C6-C7-O8-C9 157°; C7-O8-C9-O10 2°; O8-C9-C11-N12 -158°; C17-C18-O20-C21 -77°; C2 on C4 equatorial; O8 on C7 equatorial; Cl19 on C18 equatorial; O20 on C18 axial | 0.48 |
| 3 | C1-C2-C4-C5 86°; C6-C7-O8-C9 -63°; C7-O8-C9-O10 1°; O8-C9-C11-N12 45°; C17-C18-O20-C21 -46°; C2 on C4 equatorial; O8 on C7 equatorial; Cl19 on C18 equatorial; O20 on C18 axial | 2.53 |
| 4 | C1-C2-C4-C5 -161°; C6-C7-O8-C9 159°; C7-O8-C9-O10 -2°; O8-C9-C11-N12 151°; C17-C18-O20-C21 -74°; C2 on C4 equatorial; O8 on C7 equatorial; Cl19 on C18 equatorial; O20 on C18 axial | 3.29 |
| 5 | C1-C2-C4-C5 74°; C6-C7-O8-C9 81°; C7-O8-C9-O10 -1°; O8-C9-C11-N12 1°; C17-C18-O20-C21 -43°; C2 on C4 equatorial; O8 on C7 equatorial; Cl19 on C18 equatorial; O20 on C18 axial | 3.45 |

## CC(C)[C@H]1CC[C@@H](OC(=O)c2nccnn2)C[C@]1(Cl)OC(F)(F)F

| conformer | shape | relative energy (kcal/mol) |
| --- | --- | --- |
| 1 | C1-C2-C4-C5 172°; C6-C7-O8-C9 -82°; C7-O8-C9-O10 2°; O8-C9-C11-N12 -148°; C17-C18-O20-C21 79°; C2 on C4 equatorial; O8 on C7 axial; Cl19 on C18 axial; O20 on C18 equatorial | 0.00 |
| 2 | C1-C2-C4-C5 172°; C6-C7-O8-C9 -83°; C7-O8-C9-O10 -1°; O8-C9-C11-N12 29°; C17-C18-O20-C21 79°; C2 on C4 equatorial; O8 on C7 axial; Cl19 on C18 axial; O20 on C18 equatorial | 0.12 |
| 3 | C1-C2-C4-C5 -65°; C6-C7-O8-C9 -80°; C7-O8-C9-O10 0°; O8-C9-C11-N12 178°; C17-C18-O20-C21 69° | 1.29 |
| 4 | C1-C2-C4-C5 86°; C6-C7-O8-C9 -74°; C7-O8-C9-O10 -1°; O8-C9-C11-N12 163°; C17-C18-O20-C21 -175° | 1.88 |
| 5 | C1-C2-C4-C5 57°; C6-C7-O8-C9 -81°; C7-O8-C9-O10 -1°; O8-C9-C11-N12 -1°; C17-C18-O20-C21 70° | 1.93 |

## CC(C)[C@H]1CC[C@H](Oc2ccnc(C=O)c2)O1

| conformer | shape | relative energy (kcal/mol) |
| --- | --- | --- |
| 1 | C1-C2-C4-C5 -176°; C6-C7-O8-C9 174°; C7-O8-C9-C10 8°; N12-C13-C14-O15 -179° | 0.00 |
| 2 | C1-C2-C4-C5 -55°; C6-C7-O8-C9 177°; C7-O8-C9-C10 -176°; N12-C13-C14-O15 179° | 0.09 |
| 3 | C1-C2-C4-C5 68°; C6-C7-O8-C9 178°; C7-O8-C9-C10 -176°; N12-C13-C14-O15 179° | 0.10 |
| 4 | C1-C2-C4-C5 70°; C6-C7-O8-C9 177°; C7-O8-C9-C10 -174°; N12-C13-C14-O15 180° | 0.15 |
| 5 | C1-C2-C4-C5 179°; C6-C7-O8-C9 177°; C7-O8-C9-C10 5°; N12-C13-C14-O15 179° | 0.21 |

## CC(C)[C@H]1CC[C@@H](Oc2ccnc(C=O)c2)O1

| conformer | shape | relative energy (kcal/mol) |
| --- | --- | --- |
| 1 | C1-C2-C4-C5 63°; C6-C7-O8-C9 180°; C7-O8-C9-C10 178°; N12-C13-C14-O15 180° | 0.00 |
| 2 | C1-C2-C4-C5 63°; C6-C7-O8-C9 -180°; C7-O8-C9-C10 -4°; N12-C13-C14-O15 -180° | 0.13 |
| 3 | C1-C2-C4-C5 -64°; C6-C7-O8-C9 -177°; C7-O8-C9-C10 175°; N12-C13-C14-O15 180° | 0.49 |
| 4 | C1-C2-C4-C5 -63°; C6-C7-O8-C9 -177°; C7-O8-C9-C10 175°; N12-C13-C14-O15 -180° | 0.53 |
| 5 | C1-C2-C4-C5 -62°; C6-C7-O8-C9 -179°; C7-O8-C9-C10 -4°; N12-C13-C14-O15 180° | 0.65 |